Relaxed molecules: calculated positions (nm); atoms in no particular order

atom x y z
C1 0.2647 0.0175 0.2098
H2 -0.0715 0.0342 -0.3934
C3 -0.1273 -0.0335 -0.3300
C4 -0.1707 -0.1282 -0.1135
H5 0.1031 0.0063 0.3511
C6 -0.2261 -0.1136 -0.3861
H7 -0.2493 -0.1100 -0.4915
H8 -0.0161 0.0749 -0.0318
O9 0.1885 -0.0882 -0.2235
C10 -0.2699 -0.2090 -0.1677
C11 0.1433 -0.0236 -0.1348
H12 0.3363 0.0900 0.1722
O13 0.1087 0.1879 0.2532
F14 -0.3916 -0.2774 -0.3566
H15 -0.3264 -0.2781 -0.1070
H16 0.3190 -0.0669 0.2526
H17 0.0231 0.1368 -0.1916
C18 0.0171 0.2495 0.3410
H19 -0.0600 0.1789 0.3731
H20 -0.1476 -0.1347 -0.0081
H21 -0.0292 0.3314 0.2869
C22 -0.2956 -0.1999 -0.3033
O23 0.0840 -0.1058 0.1098
C24 0.1800 -0.0346 0.0969
H25 0.2353 0.1150 0.3994
H26 0.0680 0.2889 0.4294
C27 0.0091 0.0455 -0.1333
O28 0.2252 0.0066 -0.0239
C29 0.1754 0.0800 0.3147
C30 -0.0991 -0.0396 -0.1938

Bonds of each atom but hydrogen, with their lengths:
C1: H12 0.1086, H16 0.1091, C24 0.1504, C29 0.1513
C3: H2 0.1082, C6 0.1390, C30 0.1392
C4: C10 0.1389, H20 0.1081, C30 0.1394
C6: C3 0.1390, H7 0.1080, C22 0.1383
O9: C11 0.1187
C10: C4 0.1389, H15 0.1079, C22 0.1383
C11: O9 0.1187, C27 0.1510, O28 0.1411
O13: C18 0.1410, C29 0.1410
F14: C22 0.1344
C18: O13 0.1410, H19 0.1094, H21 0.1085, H26 0.1094
C22: C6 0.1383, C10 0.1383, F14 0.1344
O23: C24 0.1202
C24: C1 0.1504, O23 0.1202, O28 0.1354
C27: H8 0.1086, C11 0.1510, H17 0.1092, C30 0.1504
O28: C11 0.1411, C24 0.1354
C29: C1 0.1513, H5 0.1095, O13 0.1410, H25 0.1095
C30: C3 0.1392, C4 0.1394, C27 0.1504

Double bonds: O9=C11, O23=C24
Aromatic bonds: C3:C6, C3:C30, C4:C10, C4:C30, C6:C22, C10:C22

SMILES: COCCC(=O)OC(=O)Cc1ccc(F)cc1

Atoms in the order of the SMILES: C18, O13, C29, C1, C24, O23, O28, C11, O9, C27, C30, C3, C6, C22, F14, C10, C4


atom x y z
C1 -0.2022 -0.1461 0.0506
H2 -0.2689 -0.1042 -0.0246
C3 0.1638 0.2312 -0.0427
H4 -0.2219 -0.2533 0.0560
C5 0.0173 -0.1947 -0.1577
H6 0.0684 -0.1418 0.2359
O7 0.0889 0.4552 -0.0293
H8 -0.0451 -0.1517 -0.2361
N9 0.0058 0.0544 -0.0023
H10 -0.2278 -0.1032 0.1475
H11 -0.1896 0.1115 0.0422
H12 0.0005 -0.3025 -0.1565
H13 0.2066 0.0233 -0.0493
H14 0.1932 -0.1745 0.1157
H15 -0.1483 0.3527 0.0281
H16 0.2647 0.2609 -0.0670
C17 0.0879 -0.1893 0.1398
C18 0.1322 0.1002 -0.0330
H19 0.1215 -0.1778 -0.1850
H20 0.0716 -0.2967 0.1513
Si21 -0.0233 -0.1208 0.0078
C22 -0.0680 0.2827 0.0108
C23 0.0640 0.3352 -0.0211
C24 -0.0914 0.1497 0.0188

Bonds of each atom but hydrogen, with their lengths:
C1: H2 0.1089, H4 0.1091, H10 0.1090, Si21 0.1857
C3: H16 0.1080, C18 0.1351, C23 0.1457
C5: H8 0.1090, H12 0.1091, H19 0.1090, Si21 0.1857
O7: C23 0.1228
N9: C18 0.1379, Si21 0.1779, C24 0.1378
C17: H6 0.1090, H14 0.1090, H20 0.1092, Si21 0.1857
C18: C3 0.1351, N9 0.1379, H13 0.1082
Si21: C1 0.1857, C5 0.1857, N9 0.1779, C17 0.1857
C22: H15 0.1079, C23 0.1456, C24 0.1353
C23: C3 0.1457, O7 0.1228, C22 0.1456
C24: N9 0.1378, H11 0.1079, C22 0.1353

Double bond: O7=C23
Aromatic bonds: C3:C18, C3:C23, N9:C18, N9:C24, C22:C23, C22:C24

SMILES: C[Si](C)(C)n1ccc(=O)cc1

Atoms in the order of the SMILES: C1, Si21, C17, C5, N9, C18, C3, C23, O7, C22, C24


atom x y z
N1 0.0917 -0.0933 0.0304
C2 -0.0168 -0.0381 -0.0395
O3 -0.1263 0.1039 0.1079
C4 0.1821 -0.1409 0.0878
H5 -0.1060 -0.0979 -0.0250
N6 -0.0461 0.0987 0.0165
H7 0.0081 -0.0246 -0.1442
O8 0.0136 0.1920 -0.0339

Bonds of each atom but hydrogen, with their lengths:
N1: C2 0.1404, C4 0.1172
C2: N1 0.1404, H5 0.1084, N6 0.1507, H7 0.1085
O3: N6 0.1217
C4: N1 0.1172
N6: C2 0.1507, O3 0.1217, O8 0.1217
O8: N6 0.1217

Double bond: O3=N6
Triple bond: N1#C4

SMILES: [C-]#[N+]C[N+](=O)[O-]

Atoms in the order of the SMILES: C4, N1, C2, N6, O3, O8


atom x y z
H1 0.0130 -0.1769 -0.0656
H2 -0.0959 -0.0738 -0.2460
H3 0.1646 -0.1722 -0.1583
H4 -0.1701 0.2157 0.0198
C5 -0.1485 0.0392 0.1195
H6 0.2504 -0.0563 0.0291
N7 -0.0054 -0.1160 -0.2613
H8 0.0432 -0.0624 -0.3318
H9 -0.2256 0.0716 0.1897
H10 -0.1690 -0.0658 0.0973
O11 0.0974 0.0102 -0.0904
C12 0.0693 -0.1216 -0.1408
H13 0.0240 0.1483 0.1916
C14 0.1625 0.0084 0.0337
H15 -0.0817 0.1053 -0.0611
H16 0.1918 0.1117 0.0532
H17 -0.0271 0.0134 0.2946
C18 -0.0141 0.0456 0.1912
N19 -0.1635 0.1174 -0.0026
O20 0.0850 -0.0420 0.1381

Bonds of each atom but hydrogen, with their lengths:
C5: H9 0.1092, H10 0.1093, C18 0.1525, N19 0.1458
N7: H2 0.1010, H8 0.1010, C12 0.1419
O11: C12 0.1439, C14 0.1402
C12: H1 0.1090, H3 0.1093, N7 0.1419, O11 0.1439
C14: H6 0.1092, O11 0.1402, H16 0.1091, O20 0.1394
C18: C5 0.1525, H13 0.1095, H17 0.1091, O20 0.1425
N19: H4 0.1010, C5 0.1458, H15 0.1013
O20: C14 0.1394, C18 0.1425

SMILES: NCCOCOCN

Atoms in the order of the SMILES: N19, C5, C18, O20, C14, O11, C12, N7